Proton affinities (calculated, gas phase, 298.15 K, machine-learned potential, ±2 kJ/mol)

**CC(C)c1c[nH]c2cc(N(C)C)ccc12**

ion formed	atom	proton affinity (kJ/mol)
CC(C)c1c[nH]c2cc([NH+](C)C)ccc12	N	973.1

**Clc1cc(Br)c2conc2c1Cl**

ion formed	atom	proton affinity (kJ/mol)
Clc1cc(Br)c2co[nH+]c2c1Cl	N	859.7

**CN(C)c1ccncc1CO**

ion formed	atom	proton affinity (kJ/mol)
CN(C)c1cc[nH+]cc1CO	N	991.5
C[NH+](C)c1ccncc1CO	N	948.0

**CSCNc1cccc(C(=O)O)c1**

ion formed	atom	proton affinity (kJ/mol)
CSC[NH2+]c1cccc(C(=O)O)c1	N	901.0
CSCNc1cccc(C(O)=[OH+])c1	O	853.7
C[SH+]CNc1cccc(C(=O)O)c1	S	851.8

**C1=CC(C2CCC2)CO1**

ion formed	atom	proton affinity (kJ/mol)
C1=CC(C2CCC2)C[OH+]1	O	795.7

**CC(C)c1ccnc(C#N)c1**

ion formed	atom	proton affinity (kJ/mol)
CC(C)c1cc[nH+]c(C#N)c1	N	898.2
CC(C)c1ccnc(C#[NH+])c1	N	812.8

**COC(=O)CNC(=O)C(N)S(C)(=O)=O**

ion formed	atom	proton affinity (kJ/mol)
COC(=O)CNC(=[OH+])C(N)S(C)(=O)=O	O	897.5
COC(=O)CNC(=O)C([NH3+])S(C)(=O)=O	N	892.0

**O=C(OCS)OCc1ccc(F)cc1**

ion formed	atom	proton affinity (kJ/mol)
[OH+]=C(OCS)OCc1ccc(F)cc1	O	836.4
O=C(OC[SH2+])OCc1ccc(F)cc1	S	783.2
O=C(OCS)[OH+]Cc1ccc(F)cc1	O	757.4
O=C(OCc1ccc(F)cc1)[OH+]CS	O	750.7

**C#CCN(C)C(C)(C)OC(=O)c1sc(OC)nc1F**

ion formed	atom	proton affinity (kJ/mol)
C#CC[NH+](C)C(C)(C)OC(=O)c1sc(OC)nc1F	N	977.2
C#CCN(C)C(C)(C)OC(=O)c1sc(OC)[nH+]c1F	N	891.4
C#CCN(C)C(C)(C)OC(=O)c1sc([OH+]C)nc1F	O	717.7

**CCC1CCC(=O)C(S(C)(=O)=O)C1**

ion formed	atom	proton affinity (kJ/mol)
CCC1CCC(=O)C(S(C)(=O)=[OH+])C1	O	856.8
CCC1CCC(=[OH+])C(S(C)(=O)=O)C1	O	848.2

**CN(C)C1CCCC1C(N)=O**

ion formed	atom	proton affinity (kJ/mol)
C[NH+](C)C1CCCC1C(N)=O	N	1003.9